Geometry (calculated, gas phase, Å, at the energy minimum):

35
C17H12N2O4
O -1.5695 -5.5928 -1.3988
H -0.8484 3.5438 -3.0852
C -0.1148 -2.6683 -0.3391
C 2.3263 2.5078 4.1565
N -0.4395 -3.9360 -0.3752
C -0.2446 -0.3275 -1.2248
C -2.0499 -1.3195 -3.1812
C 0.7370 0.1598 -0.1983
C -1.4839 -2.2049 -2.2406
O -0.1139 2.6020 -1.1912
H -2.7307 -1.7133 -3.9208
H 0.4551 2.6466 5.2027
C 0.9544 2.3156 4.3034
C -1.2779 -4.2892 -1.3777
H -0.8350 1.5351 3.3892
O -1.0208 2.6051 -3.2296
C 2.2408 1.4690 1.9860
N -1.8175 -3.5218 -2.2884
C -0.5893 -1.7064 -1.2680
C 2.9682 2.0843 2.9990
H 2.7515 1.1481 1.0895
O -1.1390 0.3878 1.2550
C 0.2289 1.6978 3.2964
C -0.6061 1.9839 -2.1049
H -2.1699 0.6973 -3.8302
C 0.8676 1.2708 2.1301
H 1.4521 -0.6239 0.0562
H 2.8923 2.9868 4.9429
H 0.5407 -2.3773 0.4715
H 1.3109 0.9976 -0.5826
C -1.7342 0.0082 -3.1237
H -2.1707 -5.7216 -2.1411
C 0.0421 0.6017 1.0835
H 4.0320 2.2337 2.8832
C -0.8442 0.5199 -2.1435
SMILES: O=C(Cc1c(C(=O)O)ccc2nc(O)ncc12)c1ccccc1

26
C9H15NO
O -1.0551 -3.1025 0.9923
H 1.9563 -1.2804 0.9884
H 0.2785 0.2845 -2.1081
H 0.8003 -3.7058 0.5309
C -0.5844 -0.5670 -0.3582
H -1.2606 3.1433 0.6521
H 0.3856 -2.1317 -1.4461
H 0.1737 2.2902 1.2093
H 1.7926 0.9382 0.4273
C 1.7545 -1.1729 -0.0763
H 2.5452 -1.6913 -0.6160
C 0.0066 -2.9406 0.4355
C 0.3643 -1.7594 -0.4144
C 1.6592 0.3205 -0.4583
H -2.5145 1.0236 0.5562
C -0.3329 1.9209 -0.8646
C -0.7170 2.1999 0.5855
H -1.5190 -0.7576 -0.9046
C -1.5702 1.0642 1.1232
H -1.8219 1.2345 2.1693
C 0.2491 0.5222 -1.0407
H -1.3350 -0.9331 1.4808
H 2.4238 0.6100 -1.1780
N -0.8257 -0.1861 1.0275
H -1.2293 2.0086 -1.4848
H 0.3757 2.6678 -1.2284
SMILES: O=C[C@@H]1CC[C@@H]2CCCN[C@@H]21

26
C9H15NO
H -0.3848 1.7707 -1.5019
C 1.3193 -2.1877 -0.3003
H -0.7147 -2.8614 0.0439
H -0.0202 -1.9534 1.3816
H -2.8525 -0.7122 -0.0570
C 0.2790 0.4437 0.0421
H -0.7545 -0.7815 -1.3295
C -0.6688 -0.7117 -0.2391
O 0.7182 3.7216 -0.2752
H 2.3730 -0.8599 1.0195
H -1.9817 -0.3149 1.4179
N 1.5503 0.2338 -0.6135
H 3.1592 -1.0882 -0.5483
H -2.6382 1.5155 -0.8789
H 1.2381 -2.3524 -1.3766
C -1.9754 1.3121 -0.0405
H 0.3938 0.5038 1.1435
C -0.5163 1.6649 -0.4253
H 1.8055 -3.0633 0.1314
C -0.0822 -2.0068 0.2895
H 2.1515 1.0410 -0.5002
C 2.1928 -0.9606 -0.0624
H -0.2902 3.0087 1.3099
C -0.0004 2.9022 0.2444
C -1.9799 -0.1911 0.3328
H -2.3209 1.9269 0.7922
SMILES: O=C[C@@H]1CC[C@@H]2CCCN[C@H]21